Geometry, computed (gas phase, Å, at the energy minimum)

16
C6H7NOS
C -1.298 2.986 1.690
H 0.834 -3.501 -0.350
H -1.684 -2.900 -0.371
H -1.999 3.334 2.408
H 1.475 2.130 0.278
S -1.076 -2.509 0.756
N 1.025 -0.195 -0.547
H 1.269 -2.294 0.890
H -0.894 0.506 -0.848
O 0.531 -1.725 -2.187
C 0.603 -2.525 0.063
C 0.134 0.706 -0.539
H 0.423 2.750 -0.995
C -0.495 2.604 0.878
C 0.693 -1.476 -1.016
C 0.459 2.108 -0.112

Structure: C#CC/C=N/C(=O)CS

16
C6H7NOS
C 0.592 -0.133 -1.415
H 0.709 -1.010 -0.782
H -1.888 -0.074 2.369
C -1.487 -0.957 0.445
C 2.694 1.491 -1.196
H 3.531 2.139 -1.106
O -1.681 -2.015 -0.106
C -1.240 -0.825 1.928
S 0.501 -0.413 2.248
H -1.414 -1.790 2.394
H -0.799 1.579 -1.561
H 0.493 -0.480 -2.447
N -1.553 0.274 -0.226
H 0.442 0.850 1.812
C 1.760 0.739 -1.304
C -0.661 0.626 -1.055

Structure: C#CC/C=N\C(=O)CS

21
C7H9NO3S
C 0.176 1.408 2.985
C -0.507 -2.999 -2.437
H -0.625 1.271 3.708
O 1.963 -0.035 0.721
C 1.193 0.544 -0.008
O -1.478 0.781 1.079
C -0.631 -1.543 -2.454
H 1.500 2.558 0.706
H -0.488 -1.348 -0.245
S -0.625 1.864 1.483
H -0.286 -5.253 -2.360
H 0.261 2.425 -0.579
C 0.704 1.945 0.291
N 0.717 0.020 -1.212
H 0.726 0.485 2.829
C -0.389 -4.196 -2.390
H -1.686 -1.274 -2.553
H 0.834 2.216 3.291
C -0.110 -0.941 -1.183
O -1.156 3.184 1.626
H -0.092 -1.113 -3.297

Structure: C#CC/C=N/C(=O)CS(C)(=O)=O

15
C6H7NO
C 0.883 2.181 0.314
H 0.483 4.401 0.094
N -0.627 -0.967 0.964
C -1.294 -1.805 -1.223
C 0.664 3.360 0.201
H -2.208 -2.225 -0.807
O 0.804 -2.337 -0.187
C -0.025 0.110 1.249
H -0.938 -2.416 -2.045
H -1.530 -0.800 -1.573
H -0.341 0.642 2.143
C -0.244 -1.736 -0.153
C 1.106 0.747 0.476
H 2.030 0.583 1.037
H 1.238 0.262 -0.490

Structure: C#CC/C=N\C(C)=O

18
C7H7NO3
H 0.515 -0.025 2.633
C 1.506 0.828 -2.295
O 2.280 1.762 -1.740
C -1.995 -0.012 0.328
N 1.239 -0.063 -0.095
C -2.645 -0.504 -0.559
C -1.150 0.537 1.387
C 0.954 -0.181 -1.326
H -0.628 1.416 1.009
H 0.325 -0.964 -1.742
H 2.324 1.569 -0.790
H -1.772 0.868 2.218
H -0.637 -1.339 2.364
O 1.256 0.783 -3.466
H -3.237 -0.925 -1.334
C -0.138 -0.495 1.895
O 1.064 -2.204 0.711
C 0.738 -1.051 0.803

Structure: C#CCCC(=O)/N=C/C(=O)O

18
C7H7NO3
C 1.304 -0.003 0.017
O 1.955 0.653 0.789
H -0.687 -3.029 2.931
N 1.634 -1.358 -0.237
C 1.156 -2.308 0.446
H -0.684 1.769 0.627
H 1.470 -3.327 0.248
C 0.222 0.540 -0.879
C -0.279 1.890 -0.377
H -2.889 3.247 -2.665
O -0.026 -3.221 2.253
O -0.465 -1.081 1.711
C -2.146 2.863 -2.012
C -1.303 2.438 -1.262
H 0.636 0.630 -1.885
H -0.593 -0.180 -0.936
C 0.137 -2.104 1.532
H 0.557 2.583 -0.299

Structure: C#CCCC(=O)/N=C\C(=O)O